Computed geometry (isolated molecules, Å, at the energy minimum):

**CN[C@@H]1CCCC[C@H]1S(C)(=O)=O, C8H17NO2S**

29
CN[C@@H]1CCCC[C@H]1S(C)(=O)=O C8H17NO2S
C -1.495 1.733 2.361
N -1.249 1.397 0.966
C -0.178 0.426 0.788
C 1.162 1.096 1.097
C 2.358 0.199 0.826
C 2.357 -0.241 -0.629
C 1.060 -0.969 -0.957
C -0.172 -0.111 -0.654
S -1.645 -1.105 -0.934
C -1.537 -1.618 -2.624
O -1.560 -2.275 -0.106
O -2.810 -0.264 -0.842
H -2.434 2.277 2.429
H -1.558 0.852 3.012
H -0.712 2.384 2.747
H -2.102 1.034 0.563
H -0.292 -0.441 1.461
H 1.158 1.413 2.139
H 1.226 2.002 0.487
H 3.281 0.727 1.067
H 2.316 -0.682 1.472
H 2.461 0.637 -1.273
H 3.201 -0.898 -0.841
H 1.059 -1.259 -2.008
H 0.997 -1.884 -0.366
H -0.252 0.736 -1.342
H -2.494 -2.094 -2.823
H -0.727 -2.327 -2.754
H -1.418 -0.743 -3.258

Rotational constants (GHz): 1.060, 0.732, 0.493

**CN[C@@H]1CCCC[C@@H]2[C@@H]1O[C@H]2C(=O)O[C@H]1CCCCN1, C15H26N2O3**

46
CN[C@@H]1CCCC[C@@H]2[C@@H]1O[C@H]2C(=O)O[C@H]1CCCCN1 C15H26N2O3
C -0.672 2.371 -1.919
N 0.127 1.432 -1.149
C 1.539 1.475 -1.503
C 1.774 0.779 -2.864
C 3.081 -0.019 -3.050
C 3.086 -1.456 -2.496
C 3.144 -1.616 -0.972
C 2.077 -0.755 -0.348
C 2.343 0.741 -0.462
O 1.979 0.959 0.922
C 1.961 -0.459 1.164
C 0.674 -0.980 1.752
O 0.567 -2.095 2.201
O -0.318 -0.103 1.606
C -1.656 -0.576 1.813
C -2.088 -0.389 3.250
C -3.568 -0.733 3.391
C -4.399 0.065 2.392
C -3.866 -0.146 0.984
N -2.458 0.241 0.933
H -0.281 3.397 -1.890
H -0.712 2.059 -2.962
H -1.689 2.381 -1.532
H 0.040 1.634 -0.159
H 1.899 2.515 -1.561
H 0.933 0.098 -3.017
H 1.713 1.528 -3.654
H 3.247 -0.103 -4.125
H 3.938 0.540 -2.666
H 3.932 -1.989 -2.934
H 2.184 -1.955 -2.862
H 3.014 -2.668 -0.712
H 4.124 -1.307 -0.598
H 1.094 -0.997 -0.756
H 3.405 0.959 -0.592
H 2.803 -0.791 1.772
H -1.675 -1.642 1.552
H -1.472 -1.020 3.891
H -1.913 0.655 3.513
H -3.900 -0.541 4.412
H -3.711 -1.801 3.207
H -4.342 1.128 2.631
H -5.446 -0.234 2.437
H -4.411 0.467 0.268
H -4.014 -1.200 0.701
H -2.091 0.152 -0.009

Rotational constants (GHz): 0.604, 0.206, 0.174